**Isomers, calculated (gas phase, 298.15 K, machine-learned potential, ±1.2 kJ/mol)**

C13H22N4O4S:

isomer: ΔH relative to the lowest isomer listed (kJ/mol)
CC(C)(C)[C@@H]1C[C@H](S(=O)(=O)c2c[nH]c(N)n2)OC[C@@H]1/C=N/O: 0.0
CC(C)(C)[C@@H]1C[C@H](S(=O)(=O)c2c[nH]c(N)n2)OC[C@@H]1/C=N\O: 4.0
CC(C)(C)[C@@H]1C[C@@H](S(=O)(=O)c2c[nH]c(N)n2)OC[C@H]1/C=N/O: 9.0
CC(C)(C)[C@@H]1C[C@@H](S(=O)(=O)c2c[nH]c(N)n2)OC[C@H]1/C=N\O: 9.5

C11H11FO2:

C=CO[C@@H](/C=C/F)Oc1ccccc1: 0.0
C=CO[C@@H](/C=C\F)Oc1ccccc1: 0.8